# Computed effects of one substituent (isolated molecules, 298.15 K, ±0.5 kcal/mol)

## Bond dissociation enthalpy

| substituent | molecule | product | bond dissociation enthalpy (kcal/mol) |
| --- | --- | --- | --- |
| dimethylamino | CN(C)c1cc(=O)c2ccccc2o1 | CN(C)c1cc(=O)c2cc[c]cc2o1 + [H] | 113.0 |
| dihydroxyboryl | O=c1cc(B(O)O)oc2ccccc12 | O=c1cc(B(O)O)oc2c[c]ccc12 + [H] | 113.1 |
| H | O=c1ccoc2ccccc12 | O=c1ccoc2c[c]ccc12 + [H] | 113.1 |
| methylthio | CSc1cc(=O)c2ccccc2o1 | CSc1cc(=O)c2cc[c]cc2o1 + [H] | 113.1 |
| acetamido | CC(=O)Nc1cc(=O)c2ccccc2o1 | CC(=O)Nc1cc(=O)c2cc[c]cc2o1 + [H] | 113.1 |

| substituent | molecule | product | bond dissociation enthalpy (kcal/mol) |
| --- | --- | --- | --- |
| hydroxy | CC(C)CC(=O)CO | CC(C)CC(=O)[CH]O + [H] | 80.8 |
| phenyl | CC(C)CC(=O)Cc1ccccc1 | CC(C)CC(=O)[CH]c1ccccc1 + [H] | 84.4 |
| methylthio | CSCC(=O)CC(C)C | CS[CH]C(=O)CC(C)C + [H] | 85.5 |
| formyl | CC(C)CC(=O)CC=O | CC(C)CC(=O)[CH]C=O + [H] | 89.5 |
| acetoxy | CC(=O)OCC(=O)CC(C)C | CC(=O)O[CH]C(=O)CC(C)C + [H] | 90.8 |

## Proton affinity

| substituent | molecule | product | proton affinity (kcal/mol) |
| --- | --- | --- | --- |
| fluoro | CS(=O)(=O)c1nccc(F)n1 | CS(=O)(=O)c1nccc(F)[nH+]1 | 200.0 |
| carbamoyl | CS(=O)(=O)c1nccc(C(N)=O)n1 | CS(=O)(=O)c1nccc(C(N)=O)[nH+]1 | 206.1 |
| methoxy | COc1ccnc(S(C)(=O)=O)n1 | COc1ccnc(S(C)(=O)=O)[nH+]1 | 210.5 |
| silyl | CS(=O)(=O)c1nccc([SiH3])n1 | CS(=O)(=O)c1nccc([SiH3])[nH+]1 | 214.3 |
| ethyl | CCc1ccnc(S(C)(=O)=O)n1 | CCc1ccnc(S(C)(=O)=O)[nH+]1 | 216.0 |